**Conformers (computed, isolated molecules, atoms numbered as in the SMILES, hydrogens last, ±0.1 kcal/mol)**

C(=C/C1CCC1)/C=C/c1ccco1

conformer: shape, relative energy (kcal/mol)
1: C1-C2-C3-C4 136°; C2-C1-C7-C8 178°; C7-C8-C9-C10 179°, 0.00
2: C1-C2-C3-C4 178°; C2-C1-C7-C8 180°; C7-C8-C9-C10 180°, 1.80
3: C1-C2-C3-C4 55°; C2-C1-C7-C8 178°; C7-C8-C9-C10 179°, 2.50
4: C1-C2-C3-C4 178°; C2-C1-C7-C8 -180°; C7-C8-C9-C10 -1°, 3.00
5: C1-C2-C3-C4 -75°; C2-C1-C7-C8 180°; C7-C8-C9-C10 0°, 3.00

C(=C/c1ccco1)/C=C/C1CCC1

1: C1-C2-C3-C4 -177°; C2-C1-C8-C9 178°; C8-C9-C10-C11 -131°, 0.00
2: C1-C2-C3-C4 178°; C2-C1-C8-C9 -180°; C8-C9-C10-C11 117°, 0.34
3: C1-C2-C3-C4 -22°; C2-C1-C8-C9 174°; C8-C9-C10-C11 -128°, 0.94
4: C1-C2-C3-C4 179°; C2-C1-C8-C9 -179°; C8-C9-C10-C11 50°, 1.71
5: C1-C2-C3-C4 24°; C2-C1-C8-C9 -175°; C8-C9-C10-C11 55°, 2.72